Reaction enthalpies from bond strengths, computed (isolated molecules, 298.15 K, bond dissociation enthalpies in kJ/mol, from a machine-learned potential, ±2 kJ/mol):

C=CCC1=NNCC1 + [H][H] (hydrogen) → C=CC (propene) + C1=NNCC1: ΔH -22 kJ/mol
  broken: C-C in C=CCC1=NNCC1 377, H-H in [H][H] (hydrogen) 435
  formed: C-H in C=CC (propene) 366, C-H in C1=NNCC1 468

CC#CC1=NNCC1 + F (hydrogen fluoride) → CF (fluoromethane) + C#CC1=NNCC1: ΔH 79 kJ/mol
  broken: C-C in CC#CC1=NNCC1 491, F-H in F (hydrogen fluoride) 570
  formed: C-F in CF (fluoromethane) 461, C-H in C#CC1=NNCC1 521

CC(=O)OC1=NNCC1 + Br (hydrogen bromide) → CC(=O)OBr + C1=NNCC1: ΔH 142 kJ/mol
  broken: O-C in CC(=O)OC1=NNCC1 423, Br-H in Br (hydrogen bromide) 365
  formed: O-Br in CC(=O)OBr 178, C-H in C1=NNCC1 468

COCC1=NNCC1 + S (hydrogen sulfide) → COCS + C1=NNCC1: ΔH 31 kJ/mol
  broken: C-C in COCC1=NNCC1 422, S-H in S (hydrogen sulfide) 380
  formed: C-S in COCS 303, C-H in C1=NNCC1 468

CP(C)C1=NNCC1 + CCl (chloromethane) → C (methane) + CP(C)C1=NNCC1Cl: ΔH -20 kJ/mol
  broken: H-C in CP(C)C1=NNCC1 344, C-Cl in CCl (chloromethane) 350
  formed: H-C in C (methane) 438, C-Cl in CP(C)C1=NNCC1Cl 276

CS(=O)(=O)C1=NNCC1 + ClCl (chlorine) → CS(=O)(=O)C1=NNCC1Cl + Cl (hydrogen chloride): ΔH -113 kJ/mol
  broken: C-H in CS(=O)(=O)C1=NNCC1 347, Cl-Cl in ClCl (chlorine) 242
  formed: C-Cl in CS(=O)(=O)C1=NNCC1Cl 271, H-Cl in Cl (hydrogen chloride) 431